## Computed bond strengths (gas phase, 298.15 K, some bonds left out, ±0.02 eV)

### COOC(=O)CCCO

| bond | radicals formed | bond dissociation enthalpy (eV) |
| --- | --- | --- |
| C-O | methyl radical, [CH3] + [O]OC(=O)CCCO | 3.275 |
| O-O | methoxy radical, C[O] + [O]C(=O)CCCO | 1.630 |
| C-O | CO[O] + O=[C]CCCO | 3.410 |
| C-C | [CH2]C(=O)OOC + [CH2]CO | 3.826 |
| C-C | [CH2]CC(=O)OOC + [CH2]O | 3.831 |
| C-O | [CH2]CCC(=O)OOC + hydroxyl radical, [OH] | 4.156 |
| C-H | COOC(=O)[CH]CCO + hydrogen atom, [H] | 4.125 |
| C-H | COOC(=O)C[CH]CO + hydrogen atom, [H] | 4.313 |
| C-H | COOC(=O)CC[CH]O + hydrogen atom, [H] | 4.057 |
| O-H | COOC(=O)CCC[O] + hydrogen atom, [H] | 4.580 |

### COOC(=O)CCN

| bond | radicals formed | bond dissociation enthalpy (eV) |
| --- | --- | --- |
| C-O | methyl radical, [CH3] + NCCC(=O)O[O] | 3.257 |
| O-O | methoxy radical, C[O] + NCCC([O])=O | 1.615 |
| C-O | CO[O] + NCC[C]=O | 3.391 |
| C-C | [CH2]C(=O)OOC + [CH2]N | 3.495 |
| C-N | [CH2]CC(=O)OOC + amino radical, [NH2] | 3.780 |
| C-H | COOC(=O)[CH]CN + hydrogen atom, [H] | 4.149 |
| C-H | COOC(=O)C[CH]N + hydrogen atom, [H] | 3.986 |
| N-H | COOC(=O)CC[NH] + hydrogen atom, [H] | 4.367 |

### COOC(=O)CF

| bond | radicals formed | bond dissociation enthalpy (eV) |
| --- | --- | --- |
| C-O | methyl radical, [CH3] + [O]OC(=O)CF | 3.233 |
| O-O | methoxy radical, C[O] + [O]C(=O)CF | 1.617 |
| C-O | CO[O] + O=[C]CF | 3.290 |
| C-F | [CH2]C(=O)OOC + fluorine atom, [F] | 4.483 |
| C-H | COOC(=O)[CH]F + hydrogen atom, [H] | 4.062 |